**Conformers (computed, isolated molecules, atoms numbered as in the SMILES, hydrogens last, ±0.004 eV)**

C[C@](N)(C#N)Cc1ccc(C#N)cc1

conformer: shape, relative energy (eV)
1: C1-C2-N3-H18 -57°; C1-C2-C6-C7 -177°; C2-C6-C7-C8 -86°, 0.000
2: C1-C2-N3-H18 -59°; C1-C2-C6-C7 58°; C2-C6-C7-C8 -97°, 0.040
3: C1-C2-N3-H18 -51°; C1-C2-C6-C7 -51°; C2-C6-C7-C8 102°, 0.081
4: C1-C2-N3-H18 177°; C1-C2-C6-C7 -176°; C2-C6-C7-C8 -83°, 0.106
5: C1-C2-N3-H18 54°; C1-C2-C6-C7 -65°; C2-C6-C7-C8 -86°, 0.124

C[C@](N)(C#N)Cc1ccccc1

1: C1-C2-N3-H16 -60°; C1-C2-C6-C7 -176°; C2-C6-C7-C8 -86°, 0.000
2: C1-C2-N3-H16 -60°; C1-C2-C6-C7 57°; C2-C6-C7-C8 83°, 0.043
3: C1-C2-N3-H16 -171°; C1-C2-C6-C7 -50°; C2-C6-C7-C8 -78°, 0.091
4: C1-C2-N3-H16 58°; C1-C2-C6-C7 -175°; C2-C6-C7-C8 96°, 0.097
5: C1-C2-N3-H16 -58°; C1-C2-C6-C7 54°; C2-C6-C7-C8 -98°, 0.133